## Tautomers, computed (isolated molecules, 298.15 K, from a machine-learned potential, ±0.6 kcal/mol)

tautomer A: tautomer B | ΔH (A to B) (kcal/mol) | ΔG (A to B) (kcal/mol) | B at equilibrium (%)
- CCCC(C)CC(=O)OC: CCCC(C)C=C(O)OC | 25.3 | 25.7 | <1
- CC(=O)Oc1cc([N+](=O)[O-])ccc1[N+](=O)[O-]: C=C(O)Oc1cc([N+](=O)[O-])ccc1[N+](=O)[O-] | 25.5 | 26.1 | <1